Geometry (calculated, gas phase, Å, at the energy minimum)

29
C7H15O6P
C 1.587 0.878 1.952
H 2.277 1.367 2.631
H -1.196 -0.186 -1.482
C 1.952 -2.338 -1.814
H -0.143 4.266 0.778
C 1.249 -2.279 -0.497
H -1.189 4.620 -0.619
H -2.714 -1.906 -0.588
H 1.913 -1.335 -2.238
H -2.717 -1.124 0.992
P 0.318 1.515 -0.214
C -1.775 -0.004 -0.579
O 1.782 -2.191 0.581
H -1.140 -3.044 0.954
O 1.030 1.914 1.125
H 2.108 0.141 1.347
H -1.654 3.355 0.543
H -2.677 0.550 -0.829
O -0.998 0.812 0.324
C -2.113 -1.312 0.103
C -0.820 3.843 0.041
O 1.066 0.722 -1.177
H -0.287 -1.525 1.236
H 2.985 -2.628 -1.660
O -0.091 -2.309 -0.660
H 0.790 0.398 2.515
C -0.878 -2.082 0.515
O -0.117 2.909 -0.786
H 1.452 -3.026 -2.490

Structure: COP(=O)(OC)OCCCOC(C)=O

25
C10H13BrO
C 1.289 -1.193 1.619
H 0.098 1.270 3.799
C 0.943 0.187 -0.464
H -1.079 -2.224 0.749
H 1.325 -2.279 1.717
H 0.576 1.360 -2.219
C -0.716 -1.433 0.104
C -1.014 -0.049 -1.843
H -0.328 -1.006 3.029
C 0.685 -0.612 2.900
Br 2.318 1.760 2.836
H 1.883 0.684 -0.261
C 0.506 -0.815 0.392
H -0.424 0.958 -4.252
H -2.134 1.338 -4.550
H 2.317 -0.845 1.519
C -1.469 -1.061 -0.995
H 0.036 1.262 2.022
H 1.268 -0.930 3.765
C -1.368 1.246 -3.787
H -1.244 2.203 -3.279
C 0.198 0.577 -1.579
C 0.567 0.896 2.896
O -1.823 0.247 -2.897
H -2.411 -1.541 -1.220

Structure: COc1ccc(CCCBr)cc1

28
C11H13F3O
H 0.183 2.405 -0.973
O 1.301 -3.098 1.865
C -0.714 1.660 -3.463
H 2.920 -4.088 2.514
F -0.954 0.749 -4.414
C -1.157 1.178 -2.112
H -1.106 -2.929 1.141
C -0.886 2.191 -1.010
H -1.396 3.127 -1.241
C -1.277 -0.811 0.783
H -2.222 0.956 -2.186
H -2.318 -0.870 0.494
H 3.299 -2.709 1.460
C -0.609 -1.969 1.144
H -1.191 2.473 1.093
C 2.657 -3.065 2.266
C 0.700 0.468 1.173
C -1.350 1.683 0.357
C -0.637 0.431 0.791
H -2.425 1.493 0.326
F 0.599 1.926 -3.496
C 1.391 -0.686 1.541
H 2.793 -2.432 3.145
F -1.348 2.784 -3.829
H -0.634 0.241 -1.918
C 0.731 -1.912 1.525
H 2.427 -0.612 1.832
H 1.224 1.416 1.191

Structure: COc1ccc(CCCC(F)(F)F)cc1

28
C11H14F2O
C -1.026 1.904 -0.301
C 0.729 1.004 1.270
H -0.932 2.879 0.181
C 1.964 -0.425 -0.764
C 0.208 1.088 -0.026
H 2.245 0.170 2.551
H -2.721 0.075 -1.587
C 4.211 -1.946 -0.113
F -4.920 0.023 -0.222
H -1.110 2.087 -1.374
F -4.037 -1.929 -0.653
C 1.839 0.229 1.552
H -1.754 -0.776 -0.382
H 5.048 -2.441 0.368
C -2.587 -0.084 -0.515
H 0.259 1.563 2.070
H 2.428 -0.971 -1.571
C 0.843 0.365 -1.026
C -2.308 1.231 0.197
H 4.584 -1.278 -0.891
H 0.464 0.411 -2.039
H -2.223 1.053 1.272
H 3.555 -2.693 -0.562
C -3.824 -0.756 0.004
O 3.547 -1.224 0.905
H -3.151 1.908 0.051
H -3.792 -0.973 1.071
C 2.463 -0.493 0.532

Structure: COc1ccc(CCCC(F)F)cc1

32
C13H18O
H 1.417 1.906 -1.810
H 0.270 1.452 -0.563
H -0.564 -2.686 5.250
H -0.529 3.758 -0.242
H -0.854 -2.271 -0.634
C 1.146 -0.862 -1.817
C -0.138 -1.896 0.087
C -1.957 2.646 -1.530
C -0.581 2.607 -2.131
O 0.456 -1.883 3.722
H -1.594 -2.151 3.906
H 2.728 -0.139 0.292
H -0.521 2.839 -3.187
H -2.794 2.883 -2.170
C 1.672 -0.957 1.956
H -2.171 1.935 -0.745
C -0.968 3.741 -1.229
C 1.862 -0.707 0.607
H 1.000 -1.773 -2.402
H 2.371 -0.598 2.697
C 0.187 0.218 -2.323
H -0.638 -3.646 3.757
H 2.175 -0.538 -1.988
H -1.142 4.712 -1.666
C -0.349 -2.161 1.440
C -0.653 -2.636 4.171
C 0.390 1.566 -1.644
H -0.844 -0.108 -2.164
H 0.315 0.334 -3.403
C 0.561 -1.686 2.380
C 0.961 -1.170 -0.356
H -1.215 -2.731 1.739

Structure: COc1ccc(CCCC2CC2)cc1

38
C17H20O
H 2.473 0.859 -2.860
H 2.628 -2.402 0.705
C -2.153 1.316 -0.950
H 2.979 -1.428 2.122
C -3.011 0.296 -1.367
H 4.800 2.481 0.346
C -4.426 -0.570 -3.049
C -3.226 -0.801 -0.542
H -1.187 0.924 3.038
H -4.770 -0.265 -4.032
H -5.284 -0.709 -2.390
C -1.719 0.136 1.125
C -0.984 0.037 2.435
C 0.914 -1.366 1.491
C 2.828 0.811 -1.841
O -3.587 0.469 -2.589
H 0.614 -2.245 2.068
H -3.885 -1.603 -0.837
H -2.747 -1.727 1.327
C 2.880 -0.324 0.300
H -0.854 2.030 0.581
H -1.365 -0.820 2.995
H -3.878 -1.511 -3.132
H 0.906 0.768 1.712
H -2.000 2.163 -1.604
H 1.016 -0.103 3.228
C 3.734 0.669 0.776
H 4.089 0.616 1.798
C 2.432 -0.238 -1.020
C -1.520 1.232 0.276
C -2.576 -0.866 0.693
C 4.135 1.721 -0.042
H 3.993 2.611 -1.991
H 1.768 -1.000 -1.408
C 0.529 -0.105 2.249
H 0.359 -1.405 0.552
C 3.682 1.796 -1.353
C 2.412 -1.447 1.188

Structure: COc1ccc(CCCCc2ccccc2)cc1